Distorted molecules: calculated positions (pm) and forces (nN, ±0.014); atoms in the order of the SMILES, hydrogens last

## C=CO[C@@H](/C=C/C(F)(F)F)C(=C)C

Energy above the relaxed shape: 61 zJ

atom  x (pm)  y (pm)  z (pm)  Fx (nN)  Fy (nN)  Fz (nN)
C1    -270.1  132.7   -77.0   -0.506   3.141    -0.062
C2    -149.6  189.4   -67.7   0.857    -1.448   -0.540
O3    -29.1   121.9   -57.4   -1.850   2.849    0.330
C4    -37.1   -16.1   -45.4   1.789    -0.158   -2.591
C5    105.3   -61.6   -64.0   -2.019   -5.818   0.690
C6    212.5   10.9    -75.1   0.863    2.884    -1.255
C7    347.9   -44.8   -93.7   0.747    -0.317   -0.150
F8    403.8   -5.2    -211.8  -0.618   -0.551   1.530
F9    426.6   -1.3    5.6     0.549    0.183    -0.337
F10   352.4   -178.9  -89.0   -0.052   0.562    -0.474
C11   -90.6   -62.7   82.1    -1.180   -0.782   3.913
C12   -171.0  -170.6  92.3    1.608    1.238    -1.798
C13   -44.4   15.3    204.5   1.314    -2.210   1.133
H14   -294.1  31.9    -66.3   0.069    -2.286   0.161
H15   -355.8  198.4   -91.1   0.552    -0.085   0.105
H16   -132.5  295.4   -77.0   -0.035   0.038    0.093
H17   -96.8   -56.2   -127.9  -0.020   -0.193   -0.151
H18   115.4   -174.6  -62.4   -0.121   2.343    -0.070
H19   204.6   119.7   -81.5   0.356    -0.593   0.261
H20   -200.5  -211.6  186.2   -0.349   -0.165   0.671
H21   -197.9  -222.4  0.5     -0.274   -0.076   0.391
H22   68.4    21.0    209.2   -1.896   0.050    -0.250
H23   -78.4   -36.1   297.7   0.432    0.492    -1.223
H24   -84.2   114.8   208.6   -0.216   0.907    -0.378

## COC(=O)CC(C)=N

Energy above the relaxed shape: 46 zJ

atom  x (pm)  y (pm)  z (pm)  Fx (nN)  Fy (nN)  Fz (nN)
C1    187.0   232.3   102.3   -0.545   0.319    -1.141
O2    155.4   92.7    106.7   -0.936   -0.848   -0.146
C3    43.0    56.5    38.2    1.167    3.838    -1.394
O4    -20.6   139.3   -25.3   0.570    -1.871   1.266
C5    19.2    -89.8   45.3    -0.107   0.567    3.356
C6    -109.7  -127.0  -15.0   -1.294   -1.552   -2.177
C7    -121.6  -124.7  -165.1  4.063    2.770    -0.741
N8    -201.7  -168.9  61.3    -2.924   -0.910   -0.544
H9    104.4   290.9   143.7   0.284    -0.154   -0.072
H10   202.9   264.2   -2.6    -0.039   -0.272   1.051
H11   276.7   244.4   161.5   0.063    -0.042   -0.002
H12   15.0    -113.3  155.1   0.195    -0.044   -1.634
H13   103.8   -140.1  2.5     0.593    -0.494   -0.425
H14   -102.1  -18.0   -200.3  -0.281   -2.110   0.617
H15   -216.0  -152.4  -201.8  -2.004   -0.877   -0.370
H16   -41.7   -187.9  -212.8  -1.191   0.797    0.758
H17   -287.4  -197.0  3.4     2.385    0.888    1.598

## COCC/C(O)=N\O

Energy above the relaxed shape: 1278 zJ

atom  x (pm)  y (pm)  z (pm)  Fx (nN)  Fy (nN)  Fz (nN)
C1    130.5   -165.7  -212.7  19.547   3.238    12.457
O2    133.5   -39.3   -127.5  -1.704   -2.741   0.319
C3    34.6    -58.1   -25.0   9.080    9.488    2.613
C4    31.4    90.6    60.1    10.377   -10.464  -3.533
C5    -74.4   108.4   141.7   18.582   -5.534   13.174
O6    -5.7    76.7    279.6   -7.235   1.892    2.855
N7    -186.5  124.6   150.5   -18.221  2.651    -4.006
O8    -214.7  128.2   -13.8   -8.488   5.762    5.279
H9    233.5   -155.0  -263.8  -4.330   -0.762   -0.771
H10   42.0    -188.3  -228.8  -12.622  -3.200   -5.129
H11   165.2   -242.5  -116.8  -1.555   1.832    -4.625
H12   -50.3   -56.0   -62.6   -12.552  -0.623   -6.222
H13   37.1    -127.3  48.5    2.195    -4.512   3.121
H14   18.3    154.0   -9.1    -0.793   7.331    -9.302
H15   145.5   87.3    79.2    -3.619   1.184    2.044
H16   -83.9   86.9    357.6   4.795    -0.675   -5.070
H17   -309.1  195.6   14.9    6.541    -4.868   -3.207

## F[C@@H]1COO1

Energy above the relaxed shape: 28 zJ

atom  x (pm)  y (pm)  z (pm)  Fx (nN)  Fy (nN)  Fz (nN)
F1    111.1   135.6   -12.5   -0.020   0.781    0.060
C2    66.4    9.5     -27.3   1.178    -1.556   -0.477
C3    -80.5   -9.4    -0.2    0.893    5.849    1.018
O4    -48.3   -59.6   127.2   0.476    -1.344   1.824
O5    97.6    -69.0   88.7    -1.251   0.680    -0.631
H6    115.5   -32.8   -116.4  -0.555   0.304    0.514
H7    -127.8  -76.1   -62.8   -1.751   -2.595   -1.962
H8    -137.3  89.1    8.4     1.032    -2.119   -0.346

## O=C(O)C/C=C\C(=O)Cc1ccncc1

Energy above the relaxed shape: 288 zJ

atom  x (pm)  y (pm)  z (pm)  Fx (nN)  Fy (nN)  Fz (nN)
O1    -231.8  414.8   161.8   -0.114   -0.036   0.071
C2    -150.1  327.3   166.9   0.390    0.160    -0.297
O3    -27.0   341.9   117.0   -0.351   0.202    0.093
C4    -178.5  190.3   228.6   -0.218   -0.384   0.112
C5    -204.0  88.7    121.6   0.053    0.889    0.655
C6    -114.5  6.0     65.1    -4.439   -2.373   -2.555
C7    16.2    -18.5   90.7    10.041   14.962   8.325
O8    89.3    95.2    148.1   -5.080   -7.727   -3.944
C9    100.4   -129.3  70.5    0.302    -4.346   -1.243
C10   112.7   -148.2  -78.6   0.299    -0.613   -0.678
C11   184.0   -56.9   -155.9  0.035    0.090    0.180
C12   191.8   -76.6   -293.1  0.039    0.005    -0.043
N13   134.7   -179.0  -357.0  -0.025   -0.010   -0.008
C14   66.5    -265.8  -282.2  -0.034   -0.001   -0.001
C15   52.4    -254.8  -144.3  -0.040   -0.033   -0.038
H16   23.2    259.2   130.2   0.214    -0.579   -0.013
H17   -94.1   161.1   290.7   0.166    -0.063   -0.099
H18   -267.3  201.7   290.1   -0.062   0.029    -0.054
H19   -306.5  81.7    87.2    0.135    0.023    -0.151
H20   -148.4  -65.8   -8.3    -1.235   0.012    -0.307
H21   44.7    -212.5  113.7   0.470    -0.923   -0.215
H22   198.6   -123.8  117.1   -0.502   0.768    0.168
H23   232.6   28.4    -110.2  -0.052   -0.012   0.022
H24   246.7   -6.7    -354.9  -0.016   -0.026   0.031
H25   20.7    -348.5  -335.0  0.000    -0.009   -0.002
H26   -4.2    -328.9  -89.4   0.025    -0.004   -0.013

## C=CC[C@@H]1C[C@@H]1/C=C\c1ccco1

Energy above the relaxed shape: 44 zJ

atom  x (pm)  y (pm)  z (pm)  Fx (nN)  Fy (nN)  Fz (nN)
C1    29.9    238.6   -236.5  -0.027   0.066    -0.091
C2    22.5    180.9   -116.8  -0.005   -0.022   0.104
C3    -76.9   218.4   -11.1   -0.034   0.052    -0.036
C4    -167.6  103.0   23.9    0.155    -0.007   0.144
C5    -229.2  92.8    160.1   -0.277   -0.023   -0.091
C6    -120.9  -4.2    121.1   1.078    1.037    1.240
C7    13.0    10.0    191.5   -0.179   -7.267   -7.682
C8    118.3   -71.2   152.5   -1.481   2.234    1.684
C9    124.6   -167.6  45.1    -0.351   0.281    0.125
C10   47.8    -197.2  -64.2   -0.014   0.005    -0.018
C11   114.3   -302.8  -133.4  -0.002   -0.010   -0.049
C12   226.5   -329.8  -62.1   -0.079   0.056    0.023
O13   234.8   -248.8  46.3    0.041    0.032    0.075
H14   -37.0   319.2   -264.1  0.024    -0.022   0.010
H15   102.9   207.3   -309.8  0.002    -0.007   -0.008
H16   90.4    100.0   -92.0   0.004    -0.011   0.003
H17   -23.9   250.3   79.1    -0.013   -0.012   -0.028
H18   -136.6  303.4   -45.2   0.022    -0.020   0.012
H19   -227.6  66.6    -58.5   -0.019   -0.025   -0.027
H20   -201.9  169.1   231.8   -0.019   -0.026   -0.010
H21   -330.2  55.9    169.0   -0.045   0.046    -0.014
H22   -152.8  -104.7  96.8    0.283    -0.024   0.183
H23   24.0    75.3    266.0   0.705    3.882    4.488
H24   209.7   -60.7   209.4   0.193    -0.193   -0.075
H25   -42.6   -147.1  -93.5   0.006    -0.018   0.011
H26   83.1    -351.4  -224.0  0.013    0.008    0.015
H27   306.6   -400.1  -74.6   0.020    -0.011   0.011